# Computed bonds broken and formed (gas phase, 298.15 K, bond dissociation enthalpies in kcal/mol, machine-learned potential, ±0.5 kcal/mol)

C[Si](C)(C)c1ncco1 + C -> C[Si](C)(C)C + c1cocn1
Broken: Si-C in C[Si](C)(C)c1ncco1 112.2, C-H in C 104.7
Formed: Si-C in C[Si](C)(C)C 93.0, C-H in c1cocn1 119.1
ΔH = 216.9 - 212.1 = 4.8 kcal/mol